Conformers (calculated, gas phase, atoms numbered as in the SMILES, hydrogens last, from a machine-learned potential, ±0.4 kJ/mol)

CS[N@]1C[C@@H]1C(C)=O:

conformer,shape,energy above the lowest (kJ/mol)
1,C1-S2-N3-C4 -140°; C4-C5-C6-C7 155°,0.0
2,C1-S2-N3-C4 161°; C4-C5-C6-C7 17°,6.4
3,C1-S2-N3-C4 -141°; C4-C5-C6-C7 -11°,7.6

CS[N@]1C[C@H]1C(N)=O:

conformer,shape,energy above the lowest (kJ/mol)
1,C1-S2-N3-C4 159°; C4-C5-C6-N7 57°; C5-C6-N7-H15 15°,0.0
2,C1-S2-N3-C4 -97°; C4-C5-C6-N7 61°; C5-C6-N7-H15 15°,0.9

CS[N@]1C[C@@H]1C(N)=O:

conformer,shape,energy above the lowest (kJ/mol)
1,C1-S2-N3-C4 -138°; C4-C5-C6-N7 160°; C5-C6-N7-H15 12°,0.0
2,C1-S2-N3-C4 160°; C4-C5-C6-N7 -43°; C5-C6-N7-H15 -23°,2.8
3,C1-S2-N3-C4 161°; C4-C5-C6-N7 32°; C5-C6-N7-H15 -173°,6.3
4,C1-S2-N3-C4 -100°; C4-C5-C6-N7 -31°; C5-C6-N7-H15 -172°,7.8

CS[N@]1C[C@H]1CC#N:

conformer,shape,energy above the lowest (kJ/mol)
1,C1-S2-N3-C4 164°; C4-C5-C6-C7 148°,0.0
2,C1-S2-N3-C4 -106°; C4-C5-C6-C7 -89°,2.8
3,C1-S2-N3-C4 -98°; C4-C5-C6-C7 -87°,2.9
4,C1-S2-N3-C4 169°; C4-C5-C6-C7 -86°,3.2
5,C1-S2-N3-C4 -107°; C4-C5-C6-C7 23°,3.9

CS[N@]1C[C@@H]1CC#N:

conformer,shape,energy above the lowest (kJ/mol)
1,C1-S2-N3-C4 175°; C4-C5-C6-C7 -145°,0.0
2,C1-S2-N3-C4 -175°; C4-C5-C6-C7 91°,4.7
3,C1-S2-N3-C4 -165°; C4-C5-C6-C7 -3°,7.5

CS[N@]1C[C@H]1CC(=O)O:

conformer,shape,energy above the lowest (kJ/mol)
1,C1-S2-N3-C4 163°; C4-C5-C6-C7 153°; C5-C6-C7-O8 8°; C6-C7-O9-H18 -179°,0.0
2,C1-S2-N3-C4 -97°; C4-C5-C6-C7 31°; C5-C6-C7-O8 -142°; C6-C7-O9-H18 -9°,4.5
3,C1-S2-N3-C4 -104°; C4-C5-C6-C7 -92°; C5-C6-C7-O8 -6°; C6-C7-O9-H18 179°,6.5
4,C1-S2-N3-C4 169°; C4-C5-C6-C7 -87°; C5-C6-C7-O8 -1°; C6-C7-O9-H18 180°,7.0